# Isomers, calculated (isolated molecules, 298.15 K)

## C13H19N3O3Si (±1.3 kJ/mol)

| isomer | ΔH relative to the lowest isomer listed (kJ/mol) |
| --- | --- |
| C[Si@](CO)(C[C@H](CCO)c1ccccc1)c1nnon1 | 0.0 |
| C[Si@](CO)(C[C@@H](CCO)c1ccccc1)c1nnon1 | 8.4 |

## C5H9NO2 (±0.8 kJ/mol)

| isomer | ΔH relative to the lowest isomer listed (kJ/mol) |
| --- | --- |
| C=C[C@H](O)N/C=C\O | 0.0 |
| C=C[C@H](O)N/C=C/O | 15.2 |

## C11H10BNO2 (±1 kJ/mol)

| isomer | ΔH relative to the lowest isomer listed (kJ/mol) |
| --- | --- |
| N#Cc1ccc(/C=C/C=C/B(O)O)cc1 | 0.0 |
| N#Cc1ccc(/C=C/C=C\B(O)O)cc1 | 3.5 |
| N#Cc1ccc(/C=C\C=C\B(O)O)cc1 | 10.9 |
| N#Cc1ccc(/C=C\C=C/B(O)O)cc1 | 17.6 |

## C6H10BN3O4 (±1 kJ/mol)

| isomer | ΔH relative to the lowest isomer listed (kJ/mol) |
| --- | --- |
| C/C(CCO)=C(/B(O)O)c1nnno1 | 0.0 |
| C/C(CCO)=C(\B(O)O)c1nnno1 | 6.6 |

## C19H34FN3O (±1.4 kJ/mol)

| isomer | ΔH relative to the lowest isomer listed (kJ/mol) |
| --- | --- |
| CC(=O)N(N)[C@]12CC[C@H](F)C[C@@H]1C[C@@H](NCC1CCCCC1)CC2 | 0.0 |
| CC(=O)N(N)[C@]12CC[C@H](F)C[C@H]1C[C@@H](NCC1CCCCC1)CC2 | 24.0 |
| CC(=O)N(N)[C@]12CC[C@H](F)C[C@H]1C[C@H](NCC1CCCCC1)CC2 | 26.3 |
| CC(=O)N(N)[C@]12CC[C@@H](F)C[C@H]1C[C@H](NCC1CCCCC1)CC2 | 29.0 |

## C8H13NO4S (±1 kJ/mol)

| isomer | ΔH relative to the lowest isomer listed (kJ/mol) |
| --- | --- |
| O=CCO[C@H]1CCSC[C@@H]1NOC=O | 0.0 |
| O=CCO[C@H]1CCSC[C@H]1NOC=O | 0.3 |

## C4H7ClO (±0.7 kJ/mol)

| isomer | ΔH relative to the lowest isomer listed (kJ/mol) |
| --- | --- |
| COC/C=C/Cl | 0.0 |
| COC/C=C\Cl | 0.9 |

## C8H7F3N2O4S (±1.2 kJ/mol)

| isomer | ΔH relative to the lowest isomer listed (kJ/mol) |
| --- | --- |
| NS(=O)(=O)c1cc(/C=N/O)cc(OC(F)(F)F)c1 | 0.0 |
| NS(=O)(=O)c1cc(/C=N\O)cc(OC(F)(F)F)c1 | 8.6 |